Calculated acidities of CSC=CS (isolated molecules, 298.15 K, ±0.017 eV)

ion formed	atom	deprotonation enthalpy (eV)
CSC=C[S-]	S	14.742